**Reaction energies, computed (isolated molecules, 298.15 K, from a machine-learned potential, ±3 kJ/mol)**

reaction	ΔH (kJ/mol)
C#CCNC(=O)O + CC(=O)OCO = C#CCNC(=O)OCOC(C)=O + O (water)	6.2
C#CCNC(=O)OCOC(=O)CCl + Cl (hydrogen chloride) = C#CCNC(=O)OCOC(C)=O + ClCl (chlorine)	93.0
C=CCNC(=O)OCOC(C)=O = C#CCNC(=O)OCOC(C)=O + [H][H] (hydrogen)	178.7
C#CC(Cl)NC(=O)OCOC(C)=O + Cl (hydrogen chloride) = C#CCNC(=O)OCOC(C)=O + ClCl (chlorine)	112.1
C#CCNC(=O)OC(S)Cl + Cl (hydrogen chloride) = C#CCNC(=O)OCS + ClCl (chlorine)	106.2
C#CCNC(=O)O + OCS = C#CCNC(=O)OCS + O (water)	-12.6
C#CCN (aminomethylacetylene) + O=C(O)OCS = C#CCNC(=O)OCS + O (water)	-30.5
C=CCNC(=O)OCS = C#CCNC(=O)OCS + [H][H] (hydrogen)	178.7
C#CC (propyne) + CNC(=O)OCSC = C#CCNC(=O)OCSC + C (methane)	-6.2
C#CC(Cl)NC(=O)OCSC + Cl (hydrogen chloride) = C#CCNC(=O)OCSC + ClCl (chlorine)	114.0
C#CCNC(=O)OCS(C)=O + O (water) = C#CCNC(=O)OCSC + OO (hydrogen peroxide)	204.7
C#C (acetylene) + CCNC(=O)OCSC = C#CCNC(=O)OCSC + C (methane)	-14.4
C=CCNC(=O)OCc1ccccc1 = C#CCNC(=O)OCc1ccccc1 + [H][H] (hydrogen)	179.7
C#CCNC(=O)OC(Cl)c1ccccc1 + Cl (hydrogen chloride) = C#CCNC(=O)OCc1ccccc1 + ClCl (chlorine)	123.6
C#CC (propyne) + CNC(=O)OCc1ccccc1 = C#CCNC(=O)OCc1ccccc1 + C (methane)	-2.7
C#CCNC(=O)OCc1ccc(Cl)cc1 + Cl (hydrogen chloride) = C#CCNC(=O)OCc1ccccc1 + ClCl (chlorine)	123.4
C#CCOC(=O)NC(Cl)C(=O)O + Cl (hydrogen chloride) = C#CCOC(=O)NCC(=O)O + ClCl (chlorine)	112.4
C#CCO (hydroxymethylacetylene) + O=C(O)CNC(=O)O = C#CCOC(=O)NCC(=O)O + O (water)	-10.0
C#CCOC(=O)NCC + O=CO (formic acid) = C#CCOC(=O)NCC(=O)O + C (methane)	-33.8
C#CCOC(=O)NC + O=C=O (carbon dioxide) = C#CCOC(=O)NCC(=O)O	26.4
C#CCOC(=O)NCC(C)(C)CCl + Cl (hydrogen chloride) = C#CCOC(=O)NCC(C)(C)C + ClCl (chlorine)	123.9
C#CCO (hydroxymethylacetylene) + CC(C)(C)CNC(=O)O = C#CCOC(=O)NCC(C)(C)C + O (water)	-10.9
C=CCOC(=O)NCC(C)(C)C = C#CCOC(=O)NCC(C)(C)C + [H][H] (hydrogen)	179.9
C#CCOC(=O)NCC(C)C + CC (ethane) = C#CCOC(=O)NCC(C)(C)C + C (methane)	-23.0
C#CCOC(=O)NCC(C)C = C#CCOC(=O)NCC1CC1 + [H][H] (hydrogen)	159.3
C#CCO (hydroxymethylacetylene) + O=C(O)NCC1CC1 = C#CCOC(=O)NCC1CC1 + O (water)	-10.6
C#CCOC(=O)NCCCC = C#CCOC(=O)NCC1CC1 + [H][H] (hydrogen)	150.6
C#CC (propyne) + COC(=O)NCC1CC1 = C#CCOC(=O)NCC1CC1 + C (methane)	-1.5
C#CCOC(=O)NCC1CC=CCC1 = C#CCOC(=O)NCC=C + C=CC=C (1,3-butadiene)	170.6
C#CCOC(=O)NCC(C)O = C#CCOC(=O)NCC=C + O (water)	60.9
C#CCOC(=O)NCC(C)Cl = C#CCOC(=O)NCC=C + Cl (hydrogen chloride)	81.2
C#CC (propyne) + C=CCNC(=O)OC = C#CCOC(=O)NCC=C + C (methane)	-1.4